Enthalpies of isomers of C8H14O2 (computed, gas phase, 298.15 K, machine-learned potential, ±0.8 kJ/mol):

isomer,enthalpy above the lowest of these (kJ/mol)
COC[C@@H]1CC[C@@H]1C(C)=O,0
COC[C@@H]1CC[C@H]1C(C)=O,2